Computed conformers of CC(=O)N[C@@]1(CCc2ccccc2)CCC[C@H](O)c2oncc2C1 (isolated molecules, atoms numbered as in the SMILES, hydrogens last, ±0.1 kcal/mol):

conformer,shape,energy above the lowest (kcal/mol)
1,C1-C2-N4-C5 -177°; C2-N4-C5-C6 60°; N4-C5-C6-C7 67°; C5-C6-C7-C8 -63°; C6-C7-C8-C9 -63°,0.00
2,C1-C2-N4-C5 -177°; C2-N4-C5-C6 61°; N4-C5-C6-C7 68°; C5-C6-C7-C8 -63°; C6-C7-C8-C9 117°,0.75
3,C1-C2-N4-C5 -172°; C2-N4-C5-C6 88°; N4-C5-C6-C7 -55°; C5-C6-C7-C8 83°; C6-C7-C8-C9 46°,2.54
4,C1-C2-N4-C5 177°; C2-N4-C5-C6 66°; N4-C5-C6-C7 -174°; C5-C6-C7-C8 -177°; C6-C7-C8-C9 88°,2.88
5,C1-C2-N4-C5 -180°; C2-N4-C5-C6 57°; N4-C5-C6-C7 56°; C5-C6-C7-C8 -174°; C6-C7-C8-C9 -98°,3.39